Vibrations (calculated, isolated molecules, harmonic):

**N#C[C@]1(N)C[C@H]1[N+](=O)[O-], C4H5N3O2**

Frequencies (harmonic, cm-1): 47, 110, 138, 186, 264, 286, 373, 404, 518, 547, 571, 638, 688, 783, 825, 867, 905, 939, 994, 1087, 1112, 1127, 1220, 1287, 1329, 1385, 1411, 1476, 1618, 1669, 2282, 3165, 3235, 3271, 3520, 3610
Zero-point energy: 2.721 eV
Entropy at 298.15 K (vibrations below 60 cm^-1 counted as 60): 380.0 J/(mol K)
Rotational constants (GHz): 3.390, 1.119, 1.074

**N#C[C@]1(N)C[C@@H]1[N+](=O)[O-], C4H5N3O2**

Frequencies (harmonic, cm-1): 58, 123, 145, 211, 267, 294, 340, 413, 475, 554, 597, 652, 691, 778, 856, 870, 907, 952, 1020, 1068, 1094, 1130, 1263, 1276, 1302, 1379, 1412, 1467, 1615, 1670, 2286, 3166, 3255, 3275, 3510, 3596
Zero-point energy: 2.725 eV
Entropy at 298.15 K (vibrations below 60 cm^-1 counted as 60): 377.8 J/(mol K)
Rotational constants (GHz): 2.458, 1.457, 1.153

**C[C@H]1CC[C@H](N(C(N)=O)S(=O)(=O)[C@@H]2CCCCO2)[C@H](CCO)C1, C15H28N2O5S**

Frequencies (harmonic, cm-1): 24, 28, 39, 46, 68, 75, 84, 106, 113, 141, 150, 178, 192, 225, 233, 239, 243, 253, 256, 279, 293, 305, 313, 342, 352, 372, 395, 398, 407, 442, 447, 474, 487, 507, 539, 551, 570, 577, 606, 608, 632, 653, 742, 772, 798, 811, 813, 842, 845, 859, 890, 903, 905, 923, 927, 952, 964, 984, 992, 1014, 1028, 1038, 1048, 1071, 1078, 1083, 1091, 1107, 1112, 1126, 1140, 1146, 1153, 1164, 1174, 1200, 1208, 1211, 1232, 1240, 1251, 1269, 1279, 1294, 1295, 1311, 1323, 1336, 1346, 1352, 1358, 1361, 1366, 1374, 1378, 1386, 1388, 1389, 1392, 1408, 1413, 1414, 1417, 1424, 1427, 1472, 1473, 1482, 1485, 1492, 1497, 1500, 1504, 1506, 1509, 1512, 1528, 1629, 1779, 2996, 2998, 3000, 3005, 3013, 3018, 3024, 3028, 3030, 3046, 3055, 3057, 3059, 3062, 3068, 3093, 3098, 3099, 3100, 3101, 3106, 3107, 3117, 3120, 3149, 3554, 3685, 3842
Zero-point energy: 12.074 eV
Entropy at 298.15 K (vibrations below 60 cm^-1 counted as 60): 667.9 J/(mol K)
Rotational constants (GHz): 0.363, 0.169, 0.144

**C[C@H]1CC[C@@H](N(C(N)=O)S(=O)(=O)[C@H]2CCCCO2)[C@H](CCO)C1, C15H28N2O5S**

Frequencies (harmonic, cm-1): 26, 33, 35, 50, 59, 78, 85, 91, 107, 131, 139, 150, 190, 205, 217, 229, 243, 248, 250, 252, 284, 296, 315, 320, 328, 350, 362, 391, 402, 410, 438, 448, 450, 490, 503, 534, 543, 577, 601, 614, 631, 661, 766, 779, 786, 800, 813, 845, 858, 860, 877, 887, 904, 926, 938, 952, 973, 988, 1014, 1027, 1032, 1047, 1067, 1070, 1075, 1084, 1101, 1114, 1130, 1139, 1143, 1145, 1158, 1161, 1185, 1190, 1208, 1213, 1234, 1238, 1266, 1272, 1279, 1286, 1292, 1312, 1323, 1326, 1340, 1342, 1348, 1355, 1361, 1369, 1378, 1382, 1384, 1389, 1391, 1405, 1410, 1413, 1414, 1420, 1432, 1469, 1482, 1491, 1491, 1495, 1500, 1501, 1505, 1506, 1512, 1523, 1535, 1619, 1772, 2991, 3003, 3015, 3022, 3023, 3027, 3029, 3030, 3038, 3044, 3046, 3051, 3059, 3063, 3071, 3085, 3092, 3094, 3098, 3098, 3100, 3105, 3117, 3124, 3132, 3587, 3741, 3859
Zero-point energy: 12.059 eV
Entropy at 298.15 K (vibrations below 60 cm^-1 counted as 60): 679.7 J/(mol K)
Rotational constants (GHz): 0.396, 0.162, 0.142

**CC(C)[C@H]1CCC[C@H]1S, C8H16S**

Frequencies (harmonic, cm-1): 80, 107, 135, 160, 204, 219, 239, 250, 301, 348, 381, 433, 478, 602, 634, 724, 809, 814, 882, 913, 922, 932, 935, 968, 983, 1010, 1035, 1057, 1109, 1136, 1168, 1188, 1208, 1224, 1250, 1270, 1291, 1305, 1317, 1334, 1345, 1356, 1360, 1404, 1405, 1421, 1489, 1494, 1494, 1501, 1511, 1516, 1520, 2704, 2984, 3017, 3025, 3029, 3033, 3052, 3071, 3093, 3094, 3096, 3101, 3102, 3117, 3118, 3122
Zero-point energy: 6.133 eV
Entropy at 298.15 K (vibrations below 60 cm^-1 counted as 60): 414.8 J/(mol K)
Rotational constants (GHz): 1.817, 1.117, 0.850

**CC(C)[C@H]1CCC[C@@H]1S, C8H16S**

Frequencies (harmonic, cm-1): 56, 85, 177, 185, 226, 240, 259, 266, 320, 361, 373, 431, 461, 548, 638, 716, 814, 874, 894, 904, 931, 935, 948, 958, 977, 1000, 1036, 1082, 1089, 1121, 1167, 1184, 1198, 1216, 1251, 1265, 1292, 1303, 1327, 1346, 1351, 1358, 1360, 1392, 1407, 1425, 1486, 1491, 1494, 1499, 1510, 1512, 1517, 2692, 2990, 3005, 3021, 3028, 3030, 3032, 3049, 3082, 3098, 3103, 3104, 3104, 3110, 3117, 3119
Zero-point energy: 6.134 eV
Entropy at 298.15 K (vibrations below 60 cm^-1 counted as 60): 413.8 J/(mol K)
Rotational constants (GHz): 1.724, 1.113, 0.770